Computed geometry and vibrations of O=C(/C=C\CC1CC1)CCc1ccccc1, C15H18O (gas phase, Å, at the energy minimum):

Harmonic vibrations (cm^-1): 23, 26, 44, 47, 87, 91, 146, 162, 169, 233, 279, 313, 352, 355, 377, 411, 438, 483, 513, 569, 600, 628, 672, 710, 724, 764, 780, 788, 817, 836, 845, 860, 901, 922, 952, 968, 973, 982, 988, 1004, 1018, 1020, 1024, 1040, 1050, 1055, 1079, 1093, 1116, 1137, 1156, 1171, 1188, 1199, 1202, 1224, 1233, 1235, 1251, 1282, 1309, 1332, 1357, 1369, 1387, 1416, 1448, 1461, 1471, 1484, 1491, 1494, 1516, 1533, 1631, 1653, 1680, 1745, 3024, 3035, 3055, 3075, 3113, 3120, 3135, 3136, 3141, 3152, 3161, 3162, 3179, 3189, 3197, 3207, 3222, 3235
Zero-point energy: 765 kJ/mol
Entropy at 298.15 K (vibrations below 60 cm^-1 counted as 60): 520.7 J/(mol K)
Rotational constants (GHz): 0.635, 0.485, 0.330

34
O=C(/C=C\CC1CC1)CCc1ccccc1 C15H18O
C -1.63 -2.65 -0.52
H -1.87 0.22 -3.39
H 3.60 1.41 0.11
H -2.90 -0.60 1.85
C 2.53 1.55 0.08
H -2.31 -2.98 1.50
C -2.16 -2.25 0.71
C 1.95 1.62 -1.13
H -2.08 1.54 -2.23
C -2.49 -0.92 0.91
H 0.77 1.69 1.28
H 1.34 -0.91 3.88
O -0.25 2.37 -0.65
C 1.83 1.52 1.41
H -1.37 -3.69 -0.68
H 0.12 0.24 3.16
H -1.02 -2.04 -2.48
H -2.53 1.06 0.05
H 1.67 -1.96 1.61
H 3.09 -0.04 2.34
C -1.43 -1.72 -1.53
H 0.57 0.08 -2.72
C 2.06 0.18 2.08
H 0.14 1.61 -3.44
C -1.51 0.63 -2.44
C -2.29 0.01 -0.11
C -0.03 0.98 -2.57
C -1.76 -0.38 -1.34
H 2.57 1.51 -2.01
H 2.23 2.32 2.04
C 1.01 -0.36 3.01
C 1.21 -0.98 1.66
H 0.46 -0.80 0.91
C 0.49 1.73 -1.36